Bonds broken and formed, computed (gas phase, 298.15 K, bond dissociation enthalpies in kJ/mol, from a machine-learned potential, ±2 kJ/mol):

N#Cc1ccc(CNC(=O)CN)cc1 + N → N#Cc1ccc(CN)cc1 + NCC(N)=O: ΔH 24.3 kJ/mol
  broken: C-N in N#Cc1ccc(CNC(=O)CN)cc1 354.5, N-H in N 448.6
  formed: C-N in N#Cc1ccc(CN)cc1 304.3, N-H in NCC(N)=O 474.5

CSc1cccnc1 + S → Sc1cccnc1 + CS: ΔH 14.0 kJ/mol
  broken: C-S in CSc1cccnc1 361.0, S-H in S 380.5
  formed: C-S in Sc1cccnc1 367.2, S-H in CS 360.3

N#CC1CCCC1OO + S → N#CC1CCCC1S + OO: ΔH 8.5 kJ/mol
  broken: C-O in N#CC1CCCC1OO 295.6, S-H in S 380.5
  formed: C-S in N#CC1CCCC1S 303.8, O-H in OO 363.8

BrCOCC1CO1 + Cl → ClCOCC1CO1 + Br: ΔH 7.6 kJ/mol
  broken: C-Br in BrCOCC1CO1 290.9, Cl-H in Cl 431.1
  formed: C-Cl in ClCOCC1CO1 349.7, Br-H in Br 364.7

N#CCCC(F)F + OO → OCCC(F)F + N#CO: ΔH -176.9 kJ/mol
  broken: C-C in N#CCCC(F)F 501.4, O-O in OO 209.5
  formed: C-O in OCCC(F)F 395.9, C-O in N#CO 491.9